## Interaction energies, computed (isolated molecules, molecules kept rigid in the shapes that they have in contact, zero with the same shapes far apart, ±0.4 kJ/mol)

### OCCN=C=S and N-methylacetamide (CNC(C)=O), H···O

| distance (Å) | energy (kJ/mol) |
| --- | --- |
| 1.33 | -25.7 |
| 1.53 | -59.7 |
| 1.73 | -66.9 |
| 1.93 | -63.0 |
| 2.13 | -55.2 |
| 2.43 | -42.5 |
| 2.73 | -31.9 |
| 3.23 | -19.9 |
| 3.73 | -12.9 |
| 4.73 | -6.2 |
| 5.73 | -3.5 |
| 7.73 | -1.5 |

### OCC(F)CO and pyrrole (c1cc[nH]c1), H···C

| distance (Å) | energy (kJ/mol) |
| --- | --- |
| 1.99 | -14.2 |
| 2.19 | -28.1 |
| 2.39 | -31.2 |
| 2.59 | -29.4 |
| 2.79 | -25.9 |
| 3.09 | -20.1 |
| 3.39 | -15.2 |
| 3.89 | -9.5 |
| 4.39 | -6.1 |
| 5.39 | -2.8 |
| 6.39 | -1.5 |
| 8.39 | -0.5 |

### CCC[C@@H](N)O and uracil (O=c1cc[nH]c(=O)[nH]1), N···H

| distance (Å) | energy (kJ/mol) |
| --- | --- |
| 1.43 | -19.5 |
| 1.63 | -57.0 |
| 1.83 | -65.1 |
| 2.03 | -60.9 |
| 2.23 | -52.3 |
| 2.53 | -38.8 |
| 2.83 | -27.7 |
| 3.33 | -15.4 |
| 3.83 | -8.6 |
| 4.83 | -3.0 |
| 5.83 | -1.1 |
| 7.83 | -0.2 |

### CP(C)CCF and formaldehyde (C=O), F···C

| distance (Å) | energy (kJ/mol) |
| --- | --- |
| 2.40 | -9.1 |
| 2.60 | -16.6 |
| 2.80 | -18.2 |
| 3.00 | -17.3 |
| 3.20 | -15.4 |
| 3.50 | -12.2 |
| 3.80 | -9.5 |
| 4.30 | -6.3 |
| 4.80 | -4.3 |
| 5.80 | -2.2 |
| 6.80 | -1.3 |
| 8.80 | -0.5 |

### C=C(C)[C@@H]1CO1 and pyrrole (c1cc[nH]c1), O···H

| distance (Å) | energy (kJ/mol) |
| --- | --- |
| 1.57 | -8.3 |
| 1.77 | -23.6 |
| 1.97 | -26.9 |
| 2.17 | -25.2 |
| 2.37 | -21.9 |
| 2.67 | -16.6 |
| 2.97 | -12.3 |
| 3.47 | -7.5 |
| 3.97 | -4.7 |
| 4.97 | -2.2 |
| 5.97 | -1.3 |
| 7.97 | -0.5 |

### C/N=C/[SiH3] and acetylene (C#C), N···H

| distance (Å) | energy (kJ/mol) |
| --- | --- |
| 1.86 | -7.4 |
| 2.06 | -14.6 |
| 2.26 | -16.3 |
| 2.46 | -15.4 |
| 2.66 | -13.5 |
| 2.96 | -10.5 |
| 3.26 | -7.9 |
| 3.76 | -4.9 |
| 4.26 | -3.1 |
| 5.26 | -1.4 |
| 6.26 | -0.7 |
| 8.26 | -0.2 |